# Heats of reaction (computed, isolated molecules, 298.15 K, ±2 to 5 kJ/mol)

reaction                                                                                                 type                                               ΔH (kJ/mol)  ΔG (kJ/mol)
N#CN1CCNC1 + ClCl ⇌ N#CN1CCNC1Cl + Cl                                                                    chlorination of a saturated carbon                 -141         -139
N#CN1CCNC1 + O ⇌ NC(=O)N1CCNC1                                                                           addition of water to the C≡N bond                  -129         -80
N#CN1CCNC1 + ClCl ⇌ N#CN1CNCC1Cl + Cl                                                                    chlorination of a saturated carbon                 -132         -130
[N-]=[N+]=NC(=O)CCO + ClCl ⇌ [N-]=[N+]=NC(=O)CC(O)Cl + Cl                                                chlorination of a saturated carbon                 -138         -134
[N-]=[N+]=NC(=O)CCO + ClCl ⇌ [N-]=[N+]=NC(=O)C(Cl)CO + Cl                                                chlorination of a saturated carbon                 -106         -104
[N-]=[N+]=NC(=O)CCO + C#C ⇌ O=C(CCO)n1ccnn1                                                              addition of acetylene to the azide                 -250         -197
[N-]=[N+]=NC(=O)CCO ⇌ O=C=NCCO + N#N                                                                     rearrangement of the acyl azide to the isocyanate  -220         -268
ClCCCc1ccc(Cl)cc1 + ClCl ⇌ ClCCCc1ccc(Cl)c(Cl)c1 + Cl                                                    chlorination of the aromatic ring                  -115         -111
ClCCCc1ccc(Cl)cc1 + O[N+](=O)[O-] ⇌ O=[N+]([O-])c1cc(Cl)ccc1CCCCl + O                                    nitration of the aromatic ring with nitric acid    -113         -105
ClCCCc1ccc(Cl)cc1 + ClCl ⇌ ClCC(Cl)Cc1ccc(Cl)cc1 + Cl                                                    chlorination of a saturated carbon                 -125         -121
ClCCCc1ccc(Cl)cc1 + ClCl ⇌ ClCCCc1ccc(Cl)cc1Cl + Cl                                                      chlorination of the aromatic ring                  -123         -120
OCc1cccc2cc(Cl)[nH]c12 ⇌ O=Cc1cccc2cc(Cl)[nH]c12 + [H][H]                                                loss of hydrogen from the alcohol                  49           14
OCc1cccc2cc(Cl)[nH]c12 + O[N+](=O)[O-] ⇌ O=[N+]([O-])c1ccc2cc(Cl)[nH]c2c1CO + O                          nitration of the aromatic ring with nitric acid    -121         -114
OCc1cccc2cc(Cl)[nH]c12 + O[N+](=O)[O-] ⇌ O=[N+]([O-])c1ccc(CO)c2[nH]c(Cl)cc12 + O                        nitration of the aromatic ring with nitric acid    -129         -123
OCc1cccc2cc(Cl)[nH]c12 + ClCl ⇌ OCc1cccc2c(Cl)c(Cl)[nH]c12 + Cl                                          chlorination of the aromatic ring                  -112         -110
C=CSC(C=C)C(N)=O + BrBr ⇌ C=CC(SC(Br)CBr)C(N)=O                                                          addition of bromine to the C=C bond                -113         -62
C=CSC(C=C)C(N)=O + Br ⇌ C=CC(SC(C)Br)C(N)=O                                                              addition of hydrogen bromide to the C=C bond       -74          -26
C=CSC(C=C)C(N)=O + O ⇌ C=CSC(CCO)C(N)=O                                                                  addition of water to the C=C bond                  -51          4
C=CSC(C=C)C(N)=O + ClCl ⇌ C=CSC(Cl)(C=C)C(N)=O + Cl                                                      chlorination of a saturated carbon                 -109         -105
NC(=O)CC(O)C(O)c1ccc(C(F)(F)F)cc1 ⇌ NC(=O)CC(O)C(=O)c1ccc(C(F)(F)F)cc1 + [H][H]                          loss of hydrogen from the alcohol                  74           37
NC(=O)CC(O)C(O)c1ccc(C(F)(F)F)cc1 + O[N+](=O)[O-] ⇌ NC(=O)CC(O)C(O)c1ccc(C(F)(F)F)c([N+](=O)[O-])c1 + O  nitration of the aromatic ring with nitric acid    -87          -79
NC(=O)CC(O)C(O)c1ccc(C(F)(F)F)cc1 + C ⇌ CCC(O)C(O)c1ccc(C(F)(F)F)cc1 + NC=O                              exchange of groups with methane                    53           40
NC(=O)CC(O)C(O)c1ccc(C(F)(F)F)cc1 + O ⇌ N + O=C(O)CC(O)C(O)c1ccc(C(F)(F)F)cc1                            hydrolysis of the C(=O)-N bond                     20           19